Interaction energies, calculated (gas phase, molecules kept rigid in the shapes that they have in contact, zero with the same shapes far apart, ±0.4 kJ/mol)

**CP(C)C=N and O, N···H**

distance (Å): energy (kJ/mol)
1.56: -12
1.76: -28
1.96: -31
2.16: -30
2.36: -26
2.66: -20
2.96: -14
3.46: -9
3.96: -5
4.96: -2
5.96: -1
7.96: 0

**C#CCSCCl and Cc1ccccc1, S···C**

3.03: -11
3.23: -20
3.43: -22
3.63: -21
3.83: -19
4.13: -14
4.43: -11
4.93: -7
5.43: -4
6.43: -2
7.43: -1
9.43: 0

**CC(=O)SCBr and CC(=O)O, Br···H**

2.16: -19
2.36: -26
2.56: -28
2.76: -27
2.96: -25
3.26: -21
3.56: -17
4.06: -12
4.56: -8
5.56: -4
6.56: -2
8.56: 0